**Calculated geometry (gas phase, Å, at the energy minimum)**

32
C10H18ClFO2
Cl 0.65 -3.79 -1.66
H 1.29 0.31 -2.29
C -2.15 2.90 0.47
H -2.19 1.95 2.39
H -0.58 2.38 1.82
C 2.40 -0.53 0.09
H -1.13 -0.75 2.76
H 3.41 -0.74 -0.27
H 0.25 1.15 -0.33
C -0.56 0.41 -0.28
C 1.37 -1.25 -0.78
H 2.27 0.55 0.05
H -3.16 1.76 -0.73
H -1.44 3.07 -0.34
H 0.72 -1.26 -2.85
F -1.35 0.63 -1.40
C -1.35 0.55 1.01
C -0.05 -1.03 -0.25
H 2.45 -0.98 -2.63
O -0.15 -1.46 1.11
O -3.37 2.41 -0.05
C 1.72 -2.74 -0.68
C 1.46 -0.77 -2.22
H 2.73 -2.91 -1.04
H 2.33 -0.85 1.13
H -2.33 0.08 0.82
H -2.37 3.86 0.92
C -0.55 -0.36 1.92
C -1.54 1.97 1.51
H 0.32 0.16 2.32
H 1.62 -3.08 0.35
H -0.74 -1.63 -0.85
SMILES: CC(C)(CCl)[C@H]1OC[C@@H](CCO)[C@@H]1F

32
C12H17ClN2
C 0.20 -1.14 -2.13
H 2.45 0.57 1.62
H -0.76 -1.30 1.95
C 0.54 0.29 2.58
H 1.95 1.96 2.59
H 0.60 4.74 -0.60
H -0.34 0.90 2.81
H 1.28 -1.05 -2.05
C 0.12 -2.79 -0.33
H -0.18 -0.25 -2.62
N 0.08 -0.39 0.23
C 1.59 1.18 1.93
C -1.92 -1.40 -0.72
H -2.27 -1.69 0.27
C -0.38 -1.40 -0.74
H -1.30 1.09 -1.69
H -0.29 -3.12 0.62
H -2.33 -0.43 -0.96
H -0.03 -1.99 -2.78
H -0.96 3.48 -2.07
C 0.11 0.98 -0.05
H 0.96 -1.60 1.70
C -0.42 2.98 -1.28
C 0.43 3.69 -0.46
C -0.61 1.62 -1.07
Cl -2.66 -2.56 -1.87
C 0.94 1.80 0.75
H -0.18 -3.51 -1.09
C 0.18 -0.83 1.63
H 1.21 -2.79 -0.27
N 1.09 3.11 0.56
H 0.89 -0.15 3.52
SMILES: CC(C)(CCl)N1CCCc2ncccc21

33
C12H12BrClFN5O
C 1.03 -2.26 -0.77
C -1.70 0.41 -0.15
H -1.19 -3.68 -0.41
C 0.49 0.39 0.74
H 1.00 -3.09 -1.49
H -1.88 -1.22 -2.27
Cl -0.87 -2.83 1.76
C -0.53 -0.30 -0.03
Br 3.05 1.41 -1.16
C -0.40 -1.69 -0.70
H -3.70 4.37 0.28
C 3.31 1.40 0.77
H 1.74 -1.53 -1.14
N -0.65 3.67 1.12
N -2.93 2.48 0.04
C -2.83 3.74 0.40
H -0.19 -0.91 -2.71
H -2.34 -2.39 -0.01
C -0.86 -1.58 -2.16
C -0.66 2.35 0.80
H -0.79 -2.57 -2.62
H 4.38 1.52 0.94
F -2.79 -0.13 -0.68
N -1.74 4.36 0.91
N 1.59 -0.34 1.19
H 2.73 2.23 1.16
C -1.80 1.77 0.24
N 0.44 1.64 1.10
H 1.43 -1.29 1.47
C 2.89 0.08 1.34
O 3.69 -0.65 1.88
H 1.38 -2.67 0.16
C -1.30 -2.69 0.02
SMILES: CC(C)(CCl)c1c(NC(=O)CBr)nc2nncnc2c1F

41
C13H19BClFN2O4
H 3.08 -3.32 -1.20
O -4.44 0.03 0.90
C 0.02 0.31 2.39
H 0.00 -0.90 4.18
C 2.05 -0.55 -2.37
H 1.48 2.11 -2.23
O 3.21 -2.42 -1.54
C -1.93 0.18 0.65
C -0.55 0.25 0.97
H -1.51 -0.97 3.28
H -0.08 -1.82 2.67
C -0.02 -0.58 -3.79
C 0.96 1.58 -3.03
H -0.90 -0.03 -4.09
C 1.55 0.32 2.39
H -0.29 -1.60 -3.52
O -3.27 0.37 2.89
H -4.24 -0.05 -0.05
N -2.34 0.09 -0.63
H 0.02 2.09 -3.22
N -1.50 0.06 -1.65
F 0.85 -0.65 -4.88
B -3.26 0.19 1.55
O 0.97 -2.58 -1.61
C 0.31 0.23 -0.12
H 1.90 0.36 3.42
H 1.37 0.27 0.03
C -0.20 0.12 -1.41
H 1.95 -0.58 1.93
Cl 0.03 1.84 4.70
H 2.67 0.05 -1.69
C 1.98 -1.94 -1.81
C -0.43 -0.92 3.18
C 0.70 0.12 -2.63
H -0.06 2.47 2.45
C -0.48 1.63 3.00
H 1.95 1.19 1.87
H -4.17 0.36 3.23
H -1.56 1.68 3.01
H 2.61 -0.60 -3.30
H 1.57 1.62 -3.93
SMILES: CC(C)(CCl)c1cc([C@](C)(CF)CC(=O)O)nnc1B(O)O